**Geometry and vibrations, calculated (isolated molecules, Å, at the energy minimum)**

**C[Si](C)(C)[C@]1(CCCC2CCCC2)CC[C@H]2CN[C@H]3CCC[C@]23C1, C22H41NSi**

Frequencies (harmonic, cm-1): 5, 13, 34, 44, 68, 78, 87, 94, 100, 126, 137, 170, 175, 181, 189, 198, 216, 221, 234, 236, 246, 251, 257, 261, 283, 303, 323, 332, 365, 394, 406, 420, 433, 476, 518, 545, 548, 557, 580, 604, 606, 613, 659, 671, 684, 688, 693, 741, 755, 767, 771, 781, 795, 822, 838, 853, 857, 860, 865, 866, 876, 882, 889, 905, 919, 920, 934, 952, 960, 965, 972, 985, 999, 1005, 1015, 1028, 1041, 1051, 1053, 1067, 1073, 1087, 1093, 1099, 1121, 1136, 1147, 1162, 1167, 1175, 1185, 1201, 1209, 1216, 1223, 1241, 1246, 1251, 1256, 1261, 1266, 1281, 1285, 1287, 1289, 1296, 1309, 1311, 1316, 1320, 1324, 1331, 1332, 1340, 1345, 1349, 1352, 1357, 1363, 1369, 1377, 1381, 1394, 1402, 1406, 1415, 1429, 1431, 1457, 1461, 1464, 1470, 1472, 1479, 1486, 1488, 1489, 1493, 1494, 1496, 1497, 1499, 1501, 1507, 1512, 1520, 1522, 1527, 2898, 2991, 3000, 3004, 3008, 3010, 3017, 3024, 3024, 3025, 3029, 3030, 3032, 3035, 3035, 3037, 3041, 3042, 3044, 3050, 3054, 3056, 3064, 3067, 3070, 3085, 3086, 3088, 3095, 3096, 3097, 3100, 3104, 3107, 3108, 3114, 3116, 3123, 3127, 3136, 3549
Zero-point energy: 374.8 kcal/mol
Entropy at 298.15 K (vibrations below 60 cm^-1 counted as 60): 713.6 J/(mol K)
Rotational constants (GHz): 0.275, 0.159, 0.127

65
C[Si](C)(C)[C@]1(CCCC2CCCC2)CC[C@H]2CN[C@H]3CCC[C@]23C1
C 3.374 -0.470 -0.226
Si 2.189 -1.736 0.496
C 2.628 -1.997 2.302
C 2.565 -3.385 -0.324
C 0.362 -1.178 0.387
C 0.070 -0.229 1.578
C 0.854 1.077 1.649
C 0.333 2.033 2.722
C -1.092 2.527 2.498
C -1.528 3.603 3.526
C -2.148 4.754 2.710
C -2.495 4.119 1.363
C -1.318 3.179 1.127
C -0.593 -2.375 0.584
C -0.789 -3.258 -0.643
C -1.137 -2.460 -1.890
C -2.550 -1.803 -1.856
N -2.418 -0.468 -2.502
C -1.131 -0.524 -3.174
C -0.321 0.691 -3.577
C 1.104 0.067 -3.688
C 1.041 -1.337 -3.006
C -0.238 -1.257 -2.175
C -0.034 -0.418 -0.900
H 3.395 0.454 0.349
H 4.384 -0.887 -0.221
H 3.135 -0.209 -1.258
H 3.642 -2.397 2.375
H 2.591 -1.078 2.886
H 1.958 -2.719 2.772
H 2.312 -3.429 -1.382
H 2.051 -4.204 0.182
H 3.638 -3.568 -0.231
H -0.997 0.009 1.517
H 0.204 -0.773 2.519
H 1.905 0.870 1.857
H 0.825 1.584 0.682
H 0.991 2.907 2.762
H 0.399 1.552 3.703
H -1.778 1.680 2.581
H -2.253 3.189 4.228
H -0.677 3.947 4.116
H -3.004 5.209 3.205
H -1.406 5.539 2.553
H -2.635 4.849 0.567
H -3.416 3.538 1.449
H -1.495 2.451 0.335
H -0.435 3.764 0.849
H -0.259 -2.988 1.427
H -1.566 -1.970 0.883
H 0.113 -3.834 -0.843
H -1.580 -3.985 -0.438
H -1.090 -3.124 -2.758
H -2.900 -1.676 -0.830
H -3.273 -2.439 -2.372
H -3.176 -0.305 -3.148
H -1.179 -1.179 -4.062
H -0.647 1.140 -4.514
H -0.367 1.456 -2.803
H 1.413 -0.028 -4.728
H 1.841 0.706 -3.201
H 0.946 -2.122 -3.759
H 1.940 -1.543 -2.431
H -0.977 0.099 -0.692
H 0.702 0.362 -1.104

**C[Si](C)(C)[C@]1(CCCC2CCCC2)CC[C@H]2CN[C@@H]3CCC[C@]23C1, C22H41NSi**

Frequencies (harmonic, cm-1): 17, 24, 34, 41, 66, 70, 84, 95, 105, 130, 152, 153, 164, 165, 172, 185, 192, 200, 212, 216, 233, 246, 246, 274, 285, 298, 322, 341, 373, 404, 413, 422, 432, 436, 500, 536, 549, 575, 597, 620, 627, 634, 679, 682, 692, 696, 703, 748, 764, 770, 774, 790, 792, 816, 828, 841, 853, 856, 860, 866, 879, 888, 892, 901, 909, 936, 942, 958, 961, 966, 982, 983, 994, 1002, 1014, 1024, 1047, 1052, 1057, 1064, 1084, 1088, 1096, 1101, 1120, 1129, 1132, 1144, 1162, 1174, 1185, 1202, 1211, 1217, 1221, 1225, 1229, 1251, 1260, 1269, 1272, 1284, 1286, 1286, 1288, 1294, 1301, 1305, 1315, 1318, 1326, 1327, 1329, 1332, 1344, 1348, 1350, 1358, 1363, 1372, 1375, 1378, 1381, 1395, 1402, 1410, 1415, 1445, 1460, 1460, 1462, 1471, 1475, 1475, 1481, 1485, 1485, 1487, 1490, 1494, 1497, 1498, 1499, 1504, 1508, 1511, 1523, 1530, 2971, 3000, 3003, 3005, 3006, 3014, 3017, 3018, 3022, 3024, 3026, 3027, 3028, 3035, 3036, 3042, 3044, 3044, 3046, 3051, 3052, 3054, 3056, 3057, 3071, 3080, 3082, 3083, 3086, 3088, 3096, 3099, 3103, 3103, 3104, 3107, 3108, 3109, 3114, 3122, 3518
Zero-point energy: 374.5 kcal/mol
Entropy at 298.15 K (vibrations below 60 cm^-1 counted as 60): 719.3 J/(mol K)
Rotational constants (GHz): 0.249, 0.187, 0.128

65
C[Si](C)(C)[C@]1(CCCC2CCCC2)CC[C@H]2CN[C@@H]3CCC[C@]23C1
C 1.133 -2.342 -3.400
Si 1.439 -2.563 -1.566
C 3.289 -2.479 -1.249
C 0.925 -4.299 -1.065
C 0.422 -1.281 -0.595
C 0.774 0.173 -0.977
C 2.194 0.643 -0.681
C 2.361 2.152 -0.867
C 1.478 3.006 0.032
C 1.638 2.727 1.530
C 1.147 4.008 2.243
C 0.980 5.070 1.134
C 1.752 4.505 -0.057
C 0.638 -1.488 0.930
C -0.492 -2.281 1.572
C -1.820 -1.534 1.484
C -1.842 -0.246 2.323
N -1.609 0.820 1.350
C -2.353 0.455 0.149
C -3.887 0.674 0.201
C -4.509 -0.719 0.344
C -3.520 -1.601 -0.409
C -2.145 -1.080 0.027
C -1.065 -1.533 -0.965
H 0.081 -2.481 -3.654
H 1.429 -1.345 -3.731
H 1.713 -3.067 -3.976
H 3.733 -3.449 -1.483
H 3.523 -2.253 -0.208
H 3.784 -1.733 -1.871
H -0.130 -4.507 -1.241
H 1.137 -4.488 -0.011
H 1.503 -5.021 -1.647
H 0.563 0.333 -2.041
H 0.092 0.813 -0.417
H 2.907 0.135 -1.332
H 2.468 0.377 0.343
H 2.164 2.410 -1.913
H 3.405 2.420 -0.673
H 0.427 2.849 -0.233
H 1.090 1.840 1.844
H 2.697 2.557 1.745
H 0.207 3.837 2.767
H 1.868 4.334 2.990
H 1.328 6.056 1.441
H -0.073 5.168 0.864
H 1.453 4.941 -1.011
H 2.825 4.680 0.069
H 1.593 -1.978 1.136
H 0.686 -0.510 1.416
H -0.263 -2.477 2.623
H -0.590 -3.256 1.089
H -2.610 -2.201 1.837
H -2.810 -0.150 2.832
H -1.062 -0.238 3.088
H -1.894 1.724 1.705
H -1.935 0.989 -0.705
H -4.219 1.125 -0.736
H -4.168 1.355 1.006
H -5.524 -0.775 -0.049
H -4.548 -1.014 1.394
H -3.641 -1.451 -1.487
H -3.636 -2.667 -0.208
H -1.233 -2.605 -1.117
H -1.269 -1.065 -1.934

**CS(=O)(=O)c1ncccc1C=O, C7H7NO3S**

Frequencies (harmonic, cm-1): 34, 95, 101, 149, 202, 219, 228, 297, 300, 301, 352, 443, 452, 526, 539, 541, 635, 730, 765, 794, 820, 847, 976, 977, 982, 1004, 1028, 1075, 1102, 1145, 1186, 1219, 1277, 1297, 1356, 1367, 1419, 1450, 1456, 1465, 1484, 1611, 1624, 1748, 3047, 3071, 3176, 3189, 3201, 3204, 3219
Zero-point energy: 85.4 kcal/mol
Entropy at 298.15 K (vibrations below 60 cm^-1 counted as 60): 433.8 J/(mol K)
Rotational constants (GHz): 1.207, 0.797, 0.531

19
CS(=O)(=O)c1ncccc1C=O
C 0.065 2.746 -0.908
S -1.025 1.390 -0.652
O -1.529 0.954 -1.922
O -1.948 1.726 0.393
C 0.034 0.088 -0.025
N 1.314 0.410 0.106
C 2.137 -0.533 0.576
C 1.712 -1.808 0.926
C 0.370 -2.123 0.780
C -0.508 -1.160 0.292
C -1.953 -1.510 0.138
O -2.365 -2.608 0.432
H 0.816 2.474 -1.642
H 0.518 3.032 0.034
H -0.586 3.532 -1.286
H 3.175 -0.247 0.675
H 2.419 -2.532 1.301
H -0.023 -3.098 1.033
H -2.622 -0.734 -0.251

**CSCCCCCCl, C6H13ClS**

Frequencies (harmonic, cm-1): 35, 44, 64, 113, 174, 179, 209, 241, 258, 326, 428, 513, 681, 697, 747, 768, 801, 881, 922, 951, 981, 987, 1030, 1075, 1078, 1123, 1149, 1173, 1244, 1275, 1314, 1319, 1344, 1355, 1363, 1393, 1420, 1477, 1477, 1489, 1491, 1494, 1496, 1503, 3024, 3031, 3037, 3039, 3040, 3067, 3077, 3088, 3090, 3096, 3122, 3144, 3150
Zero-point energy: 114.5 kcal/mol
Entropy at 298.15 K (vibrations below 60 cm^-1 counted as 60): 433.1 J/(mol K)
Rotational constants (GHz): 3.679, 0.465, 0.441

21
CSCCCCCCl
C 2.589 1.662 -1.618
S 1.720 1.281 -0.090
C 1.405 -0.473 -0.400
C 0.718 -1.125 0.793
C -0.595 -0.469 1.212
C -1.614 -0.389 0.085
C -2.948 0.172 0.526
Cl -3.777 -0.917 1.683
H 2.873 2.711 -1.578
H 3.487 1.055 -1.713
H 1.944 1.502 -2.480
H 0.794 -0.564 -1.300
H 2.360 -0.963 -0.593
H 1.404 -1.124 1.641
H 0.531 -2.171 0.539
H -1.019 -1.037 2.040
H -0.402 0.539 1.586
H -1.769 -1.376 -0.357
H -1.239 0.269 -0.704
H -2.831 1.126 1.035
H -3.630 0.293 -0.310

**CSc1c[nH]c(C(F)(F)F)n1, C5H5F3N2S**

Frequencies (harmonic, cm-1): 19, 42, 97, 122, 154, 187, 270, 335, 345, 404, 428, 527, 547, 583, 600, 670, 732, 746, 760, 775, 971, 982, 987, 1000, 1106, 1156, 1204, 1214, 1218, 1287, 1355, 1402, 1472, 1493, 1496, 1525, 1592, 3056, 3151, 3164, 3291, 3668
Zero-point energy: 66.0 kcal/mol
Entropy at 298.15 K (vibrations below 60 cm^-1 counted as 60): 429.9 J/(mol K)
Rotational constants (GHz): 2.168, 0.509, 0.455

16
CSc1c[nH]c(C(F)(F)F)n1
C -0.724 -1.893 2.318
S -0.613 -0.111 2.579
C -0.040 0.368 1.000
C 0.955 1.276 0.734
N 0.988 1.393 -0.631
C 0.045 0.550 -1.116
C -0.192 0.388 -2.582
F 0.649 1.187 -3.262
F -1.431 0.718 -2.931
F 0.021 -0.860 -2.990
N -0.603 -0.081 -0.172
H -1.178 -2.306 3.215
H -1.355 -2.098 1.459
H 0.263 -2.324 2.176
H 1.614 1.824 1.381
H 1.600 1.971 -1.179

**CP(C)[C@]1(C#Cc2ccsn2)CO[C@]2(S)C[C@H](F)S[C@@H]12, C13H15FNOPS3**

Frequencies (harmonic, cm-1): 8, 21, 28, 51, 60, 73, 101, 122, 130, 144, 173, 189, 210, 220, 226, 237, 243, 282, 298, 305, 323, 360, 388, 410, 410, 452, 483, 494, 522, 525, 534, 558, 605, 663, 674, 683, 693, 718, 732, 766, 790, 826, 832, 849, 850, 869, 896, 902, 905, 914, 936, 953, 974, 977, 1007, 1035, 1049, 1074, 1083, 1086, 1126, 1179, 1180, 1238, 1260, 1264, 1278, 1295, 1316, 1318, 1332, 1359, 1362, 1377, 1381, 1419, 1462, 1469, 1475, 1481, 1492, 1500, 1530, 2291, 2690, 3026, 3027, 3030, 3065, 3066, 3118, 3120, 3121, 3122, 3123, 3126, 3140, 3234, 3253
Zero-point energy: 160.9 kcal/mol
Entropy at 298.15 K (vibrations below 60 cm^-1 counted as 60): 631.6 J/(mol K)
Rotational constants (GHz): 0.355, 0.157, 0.134

35
CP(C)[C@]1(C#Cc2ccsn2)CO[C@]2(S)C[C@H](F)S[C@@H]12
C 1.102 0.026 2.859
P 2.181 0.527 1.466
C 3.084 -1.045 1.198
C 0.951 0.457 0.045
C 0.271 -0.823 -0.011
C -0.244 -1.916 0.038
C -0.942 -3.159 0.017
C -2.132 -3.382 -0.730
C -2.567 -4.664 -0.547
S -1.499 -5.466 0.503
N -0.493 -4.191 0.722
C 1.687 0.820 -1.302
O 1.085 2.020 -1.832
C -0.215 2.042 -1.323
S -1.299 0.834 -2.219
C -0.926 3.373 -1.231
C -2.040 3.162 -0.185
F -2.149 4.301 0.589
S -1.637 1.702 0.861
C 0.002 1.658 0.128
H 0.375 0.811 3.069
H 0.580 -0.909 2.652
H 1.726 -0.101 3.743
H 2.413 -1.903 1.164
H 3.790 -1.171 2.019
H 3.657 -0.996 0.272
H -2.607 -2.635 -1.344
H -3.434 -5.145 -0.970
H 1.574 0.005 -2.015
H 2.740 1.046 -1.148
H -1.026 1.410 -3.397
H -0.239 4.123 -0.837
H -1.340 3.719 -2.174
H -3.016 2.987 -0.630
H 0.585 2.482 0.550